## Calculated vibrations (gas phase, harmonic)

### C#Cc1ccc(-c2ccc(C)cc2)o1, C13H10O

Harmonic vibrations (cm^-1): 15, 25, 68, 83, 135, 172, 206, 297, 327, 339, 407, 427, 428, 505, 548, 576, 590, 637, 650, 652, 683, 688, 723, 799, 810, 834, 851, 867, 941, 965, 982, 987, 1009, 1038, 1040, 1064, 1086, 1135, 1205, 1234, 1247, 1253, 1307, 1317, 1342, 1385, 1418, 1446, 1496, 1501, 1530, 1573, 1613, 1634, 1667, 2170, 3038, 3105, 3128, 3173, 3175, 3194, 3210, 3263, 3276, 3463
Zero-point energy: 490 kJ/mol
Entropy at 298.15 K (vibrations below 60 cm^-1 counted as 60): 462.2 J/(mol K)
Rotational constants (GHz): 2.266, 0.324, 0.284

### C#Cc1ccc(C(=O)OO)o1, C7H4O4

Harmonic vibrations (cm^-1): 63, 94, 101, 165, 181, 251, 368, 382, 424, 450, 473, 546, 617, 618, 624, 679, 695, 761, 824, 867, 900, 912, 980, 991, 1037, 1153, 1239, 1254, 1343, 1394, 1506, 1544, 1623, 1776, 2180, 3271, 3283, 3460, 3513
Zero-point energy: 254 kJ/mol
Entropy at 298.15 K (vibrations below 60 cm^-1 counted as 60): 408.0 J/(mol K)
Rotational constants (GHz): 2.738, 0.628, 0.511

### C#Cc1ccc(C(C)=O)o1, C8H6O2

Harmonic vibrations (cm^-1): 65, 109, 117, 121, 202, 205, 368, 426, 433, 538, 542, 611, 611, 647, 657, 683, 692, 824, 898, 942, 975, 993, 1034, 1046, 1130, 1237, 1249, 1312, 1386, 1402, 1471, 1481, 1537, 1617, 1745, 2176, 3053, 3124, 3172, 3269, 3281, 3462
Zero-point energy: 304 kJ/mol
Entropy at 298.15 K (vibrations below 60 cm^-1 counted as 60): 399.2 J/(mol K)
Rotational constants (GHz): 3.342, 0.827, 0.666

### C#Cc1ccc(C=O)o1, C7H4O2

Harmonic vibrations (cm^-1): 96, 121, 188, 216, 243, 426, 429, 534, 617, 624, 626, 679, 693, 765, 823, 898, 981, 995, 1006, 1035, 1226, 1249, 1254, 1379, 1431, 1532, 1615, 1745, 2177, 2974, 3268, 3280, 3461
Zero-point energy: 231 kJ/mol
Entropy at 298.15 K (vibrations below 60 cm^-1 counted as 60): 363.7 J/(mol K)
Rotational constants (GHz): 5.879, 0.933, 0.805

### C#Cc1ccc(CC#N)o1, C8H5NO

Harmonic vibrations (cm^-1): 41, 96, 140, 150, 229, 309, 352, 426, 441, 534, 603, 609, 619, 667, 693, 731, 812, 871, 941, 961, 985, 999, 1037, 1220, 1231, 1233, 1248, 1340, 1412, 1477, 1573, 1644, 2176, 2309, 3056, 3096, 3265, 3278, 3462
Zero-point energy: 277 kJ/mol
Entropy at 298.15 K (vibrations below 60 cm^-1 counted as 60): 390.6 J/(mol K)
Rotational constants (GHz): 5.662, 0.662, 0.595

### C#Cc1ccc(CC=C)o1, C9H8O

Harmonic vibrations (cm^-1): 44, 89, 114, 148, 158, 298, 317, 430, 487, 523, 559, 580, 592, 648, 670, 688, 765, 807, 864, 923, 931, 943, 989, 991, 1018, 1036, 1081, 1191, 1226, 1248, 1278, 1326, 1369, 1400, 1453, 1471, 1571, 1641, 1695, 2173, 3039, 3080, 3148, 3161, 3243, 3259, 3274, 3463
Zero-point energy: 367 kJ/mol
Entropy at 298.15 K (vibrations below 60 cm^-1 counted as 60): 401.1 J/(mol K)
Rotational constants (GHz): 2.778, 0.836, 0.731